**Conformers of CC(=O)O[C@@H](CC#N)Cc1ccccc1, computed (gas phase, atoms numbered as in the SMILES, hydrogens last, ±0.1 kcal/mol)**

{"conformer": "1", "shape": "C1-C2-O4-C5 -180°; C2-O4-C5-C6 77°; O4-C5-C6-C7 63°; O4-C5-C9-C10 180°; C5-C9-C10-C11 -74°", "relative_energy_kcal_per_mol": 0.00}
{"conformer": "2", "shape": "C1-C2-O4-C5 179°; C2-O4-C5-C6 79°; O4-C5-C6-C7 178°; O4-C5-C9-C10 -66°; C5-C9-C10-C11 -99°", "relative_energy_kcal_per_mol": 0.75}
{"conformer": "3", "shape": "C1-C2-O4-C5 -178°; C2-O4-C5-C6 155°; O4-C5-C6-C7 -62°; O4-C5-C9-C10 174°; C5-C9-C10-C11 -71°", "relative_energy_kcal_per_mol": 0.87}
{"conformer": "4", "shape": "C1-C2-O4-C5 178°; C2-O4-C5-C6 79°; O4-C5-C6-C7 61°; O4-C5-C9-C10 64°; C5-C9-C10-C11 87°", "relative_energy_kcal_per_mol": 0.96}
{"conformer": "5", "shape": "C1-C2-O4-C5 177°; C2-O4-C5-C6 83°; O4-C5-C6-C7 -179°; O4-C5-C9-C10 67°; C5-C9-C10-C11 87°", "relative_energy_kcal_per_mol": 1.19}